**Proton affinities of Sc1cccs1 (2-mercaptothiophene), calculated (gas phase, 298.15 K, from a machine-learned potential, ±0.018 eV)**

ion formed	atom	proton affinity (eV)
[SH2+]c1cccs1	S	8.039